## Geometry (computed, isolated molecules, Å, at the energy minimum)

### CC(C)(C/C=N\O)[C@H]1SCC[C@@H]2C[C@H](C(F)F)OC[C@@]21Cl, C14H22ClF2NO2S

43
CC(C)(C/C=N\O)[C@H]1SCC[C@@H]2C[C@H](C(F)F)OC[C@@]21Cl C14H22ClF2NO2S
N 1.547 -2.814 1.386
H -2.257 -2.017 2.209
C 2.712 0.830 -1.516
S 1.219 1.204 1.239
C -0.677 0.721 -0.798
H -1.083 -1.060 -2.005
F -3.929 -2.525 1.263
H -1.208 3.693 0.037
C 0.619 0.162 -0.148
H 3.105 1.397 -0.673
H 0.759 -1.989 -1.963
C -1.546 1.561 0.154
C -2.071 0.666 1.284
H -1.243 3.047 1.671
H -2.459 0.028 -1.771
C -1.584 -0.421 -1.289
H 1.044 3.537 1.368
Cl -0.396 1.747 -2.266
H 2.181 1.508 -2.179
F -3.848 -0.942 2.763
H 2.270 -1.534 -2.742
H 0.841 -0.535 -2.973
H -2.763 1.241 1.900
H 3.022 -0.670 0.743
C -0.886 2.856 0.658
C 1.819 -0.314 -1.033
H 0.256 -0.734 0.363
O -1.980 -1.241 -0.213
C 2.708 -1.220 -0.142
C 0.637 2.808 0.669
C -2.794 -0.541 0.709
C 1.380 -1.140 -2.247
H -3.726 -0.232 0.217
H 3.557 0.414 -2.068
O 1.586 -1.727 2.277
H 2.047 -3.340 -0.441
H 1.054 3.019 -0.314
H -2.416 1.849 -0.445
H 1.214 -2.107 3.076
H 3.602 -1.459 -0.722
C 2.075 -2.516 0.261
H -1.249 0.342 1.923
C -3.142 -1.552 1.775

Rotational constants (GHz): 0.332, 0.230, 0.190

### O=C(CC(F)F)C(=O)CC(F)(F)F, C6H5F5O2

18
O=C(CC(F)F)C(=O)CC(F)(F)F C6H5F5O2
F -2.637 2.411 -0.858
C 1.834 -0.143 0.745
F -3.362 1.044 0.647
C -2.918 1.132 -0.607
H -2.037 -0.800 -0.701
C 0.661 -0.380 -0.168
H 3.134 -1.546 -0.317
O -0.497 1.433 0.843
F 2.275 -2.378 1.266
H -1.435 0.320 -1.895
C 2.821 -1.277 0.689
O 0.637 -1.214 -1.042
C -1.733 0.235 -0.851
F 3.922 -0.947 1.410
F -3.928 0.781 -1.413
H 1.491 -0.002 1.770
C -0.549 0.542 0.033
H 2.321 0.787 0.448

Rotational constants (GHz): 2.191, 0.292, 0.280

### C/N=C\CC(C)=O, C5H9NO

16
C/N=C\CC(C)=O C5H9NO
H 0.081 1.098 -1.382
C 1.336 -1.367 -1.348
H -1.493 1.283 -0.588
C 0.165 1.027 0.742
C -0.648 0.855 1.997
H -1.126 -0.125 2.004
H 1.958 -1.928 -0.651
C -0.848 -0.741 -0.708
H -1.867 -1.045 -0.479
H -0.014 0.967 2.871
H 1.556 -1.744 -2.345
O 1.328 1.362 0.765
H 1.614 -0.315 -1.283
N -0.052 -1.669 -1.046
H -1.442 1.603 2.021
C -0.547 0.740 -0.570

Rotational constants (GHz): 4.325, 1.827, 1.539